# Calculated enthalpies of homolysis (isolated molecules, 298.15 K, some bonds left out, ±0.6 kcal/mol)

## CP(C)CC(=O)Oc1ccccc1

bond: radicals formed | enthalpy of homolysis (kcal/mol)
- C-H: CP(C)CC(=O)Oc1[c]cccc1 + [H] (hydrogen atom) | 113.6
- C-H: CP(C)CC(=O)Oc1cc[c]cc1 + [H] (hydrogen atom) | 113.4
- C-H: CP(C)CC(=O)Oc1c[c]ccc1 + [H] (hydrogen atom) | 112.8
- C-O: CP(C)CC([O])=O + [c]1ccccc1 (phenyl radical) | 100.1
- C-H: [CH2]P(C)CC(=O)Oc1ccccc1 + [H] (hydrogen atom) | 99.0
- C-H: CP(C)[CH]C(=O)Oc1ccccc1 + [H] (hydrogen atom) | 91.2
- C-O: CP(C)C[C]=O + [O]c1ccccc1 (phenoxy radical) | 76.6
- C-P: [CH3] (methyl radical) + C[P]CC(=O)Oc1ccccc1 | 75.3
- C-P: C[P]C + [CH2]C(=O)Oc1ccccc1 | 71.3

## CS(=O)(=O)CC(=O)Oc1ccccc1

- C-H: CS(=O)(=O)CC(=O)Oc1[c]cccc1 + [H] (hydrogen atom) | 114.8
- C-H: CS(=O)(=O)CC(=O)Oc1cc[c]cc1 + [H] (hydrogen atom) | 113.5
- C-H: CS(=O)(=O)CC(=O)Oc1c[c]ccc1 + [H] (hydrogen atom) | 113.1
- C-H: [CH2]S(=O)(=O)CC(=O)Oc1ccccc1 + [H] (hydrogen atom) | 104.7
- C-O: CS(=O)(=O)CC([O])=O + [c]1ccccc1 (phenyl radical) | 103.6
- C-H: CS(=O)(=O)[CH]C(=O)Oc1ccccc1 + [H] (hydrogen atom) | 100.4
- C-O: CS(=O)(=O)C[C]=O + [O]c1ccccc1 (phenoxy radical) | 78.3
- C-S: [CH3] (methyl radical) + O=C(C[S](=O)=O)Oc1ccccc1 | 74.2
- C-S: C[S](=O)=O + [CH2]C(=O)Oc1ccccc1 | 66.0

## C[Si](C)(C)CC(=O)Oc1ccccc1

- C-H: C[Si](C)(C)CC(=O)Oc1[c]cccc1 + [H] (hydrogen atom) | 113.6
- C-H: C[Si](C)(C)CC(=O)Oc1cc[c]cc1 + [H] (hydrogen atom) | 113.3
- C-H: C[Si](C)(C)CC(=O)Oc1c[c]ccc1 + [H] (hydrogen atom) | 112.8
- C-H: [CH2][Si](C)(C)CC(=O)Oc1ccccc1 + [H] (hydrogen atom) | 101.2
- C-O: C[Si](C)(C)CC([O])=O + [c]1ccccc1 (phenyl radical) | 99.4
- C-H: C[Si](C)(C)[CH]C(=O)Oc1ccccc1 + [H] (hydrogen atom) | 96.8
- C-Si: [CH3] (methyl radical) + C[Si](C)CC(=O)Oc1ccccc1 | 93.0
- C-Si: C[Si](C)C + [CH2]C(=O)Oc1ccccc1 | 90.7
- C-O: C[Si](C)(C)C[C]=O + [O]c1ccccc1 (phenoxy radical) | 76.2

## Cc1ccc(CC(=O)Oc2ccccc2)cc1

- C-H: Cc1ccc(CC(=O)Oc2[c]cccc2)cc1 + [H] (hydrogen atom) | 114.7
- C-H: Cc1ccc(CC(=O)Oc2cc[c]cc2)cc1 + [H] (hydrogen atom) | 113.3
- C-H: Cc1c[c]c(CC(=O)Oc2ccccc2)cc1 + [H] (hydrogen atom) | 112.9
- C-H: Cc1ccc(CC(=O)Oc2c[c]ccc2)cc1 + [H] (hydrogen atom) | 112.9
- C-H: Cc1[c]cc(CC(=O)Oc2ccccc2)cc1 + [H] (hydrogen atom) | 112.6
- C-C: [CH3] (methyl radical) + O=C(Cc1cc[c]cc1)Oc1ccccc1 | 103.5
- C-O: Cc1ccc(CC([O])=O)cc1 + [c]1ccccc1 (phenyl radical) | 100.3
- C-C: Cc1cc[c]cc1 + [CH2]C(=O)Oc1ccccc1 | 99.0
- C-H: [CH2]c1ccc(CC(=O)Oc2ccccc2)cc1 + [H] (hydrogen atom) | 89.5
- C-H: Cc1ccc([CH]C(=O)Oc2ccccc2)cc1 + [H] (hydrogen atom) | 83.7
- C-O: Cc1ccc(C[C]=O)cc1 + [O]c1ccccc1 (phenoxy radical) | 76.4